Calculated positions (Å) and forces (kJ/mol/Å, ±0.9), one bond to hydrogen stretched or pressed. Atoms in the order of the SMILES, hydrogens last

molecule,bond,relaxed length (Å),length (Å),"force on H, away from its neighbour (kJ/mol/Å)",energy above the relaxed shape (kJ/mol)
COCC(=O)/C=C\CN,C7–H16,1.085,1.410,-441.2,97.3
CC(=O)NC/C(O)=C\C(F)F,N4–H15,1.004,1.205,-489.4,60.5
NC/C(=C\C(F)(F)F)C1CC1,C10–H19,1.079,1.295,-399.9,52.7
CO[P@@](C)(=O)OCC=O,C1–H12,1.087,1.196,-258.0,15.6
N#CC[C@@H]1CCC=C1CF,C9–H20,1.091,1.419,-419.7,93.8
O=C[C@@H]1CCOC1=O,C3–H10,1.089,1.003,357.3,14.3

# COCC(=O)/C=C\CN

Positions:
C1 0.942 -2.702 -0.578
O2 -0.351 -2.633 -0.008
C3 -1.159 -1.696 -0.671
C4 -0.790 -0.245 -0.392
O5 -1.040 0.610 -1.225
C6 -0.195 0.050 0.926
C7 0.472 1.179 1.213
C8 0.733 2.330 0.275
N9 -0.392 3.254 0.126
H10 0.885 -2.968 -1.636
H11 1.475 -1.752 -0.480
H12 1.487 -3.473 -0.041
H13 -2.179 -1.847 -0.312
H14 -1.150 -1.840 -1.755
H15 -0.296 -0.722 1.678
H16 0.963 1.315 2.528
H17 0.974 1.953 -0.716
H18 1.593 2.893 0.635
H19 -0.701 3.581 1.033
H20 -1.160 2.748 -0.294

Forces:
C1 2.8 -1.5 2.4
O2 -1.4 0.0 -1.2
C3 0.3 -1.0 4.0
C4 -0.5 13.1 -8.2
O5 -0.3 -4.1 1.3
C6 14.2 -2.5 43.3
C7 133.1 35.4 348.3
C8 3.9 17.3 26.5
N9 5.9 -5.4 4.7
H10 -0.2 -0.5 -0.6
H11 -0.2 -0.8 -0.1
H12 -1.3 2.4 -1.1
H13 1.1 0.2 -0.7
H14 0.2 0.8 0.0
H15 -0.5 0.6 -4.4
H16 -155.9 -44.1 -410.4
H17 -0.3 -7.8 0.9
H18 0.2 0.0 -1.9
H19 1.4 -0.4 -1.3
H20 -2.6 -1.7 -1.4

# CC(=O)NC/C(O)=C\C(F)F

Positions:
C1 -0.200 -3.105 0.999
C2 -0.576 -1.651 1.018
O3 -0.972 -1.101 2.045
N4 -0.465 -0.977 -0.144
C5 -0.855 0.420 -0.253
C6 0.154 1.349 0.366
O7 0.226 1.319 1.708
C8 0.950 2.171 -0.333
C9 0.950 2.242 -1.812
F10 -0.246 2.675 -2.323
F11 1.153 1.009 -2.389
H12 -1.061 -3.687 1.321
H13 0.121 -3.448 0.019
H14 0.598 -3.265 1.720
H15 0.054 -1.506 -1.094
H16 -1.002 0.650 -1.301
H17 -1.805 0.544 0.267
H18 -0.308 0.568 2.032
H19 1.648 2.803 0.195
H20 1.722 2.904 -2.198

Forces:
C1 -1.5 -3.8 3.9
C2 11.7 -16.3 -16.2
O3 -1.7 6.6 -0.7
N4 194.0 -203.1 -364.0
C5 6.1 0.9 -11.6
C6 2.5 0.9 -1.3
O7 -0.2 0.9 -0.5
C8 -2.1 -2.6 1.1
C9 1.7 4.4 -1.8
F10 -0.4 -0.2 0.2
F11 0.0 -2.2 -0.4
H12 1.1 0.7 -0.2
H13 -0.3 0.0 0.6
H14 -0.6 -0.2 -0.1
H15 -207.6 216.5 386.7
H16 -0.4 1.5 0.8
H17 -2.0 -2.0 1.3
H18 0.1 -1.1 0.5
H19 0.4 0.9 0.4
H20 -1.3 -1.8 1.4

# NC/C(=C\C(F)(F)F)C1CC1

Positions:
N1 2.331 -0.874 0.004
C2 1.500 0.266 -0.393
C3 0.087 0.016 0.068
C4 -0.486 0.674 1.080
C5 0.180 1.756 1.864
F6 -0.581 2.117 2.904
F7 0.410 2.868 1.147
F8 1.370 1.380 2.367
C9 -0.619 -1.047 -0.686
C10 -1.473 -0.649 -1.868
C11 -2.102 -1.234 -0.634
H12 3.240 -0.808 -0.433
H13 2.483 -0.845 1.004
H14 1.868 1.226 -0.030
H15 1.491 0.307 -1.483
H16 -1.488 0.443 1.410
H17 -0.017 -1.934 -0.827
H18 -1.419 -1.257 -2.758
H19 -1.640 0.619 -2.069
H20 -2.476 -2.245 -0.685
H21 -2.687 -0.568 -0.017

Forces:
N1 -4.2 1.1 2.0
C2 -0.8 -2.6 -2.3
C3 2.2 -1.3 2.7
C4 -3.2 -0.5 1.0
C5 2.0 0.9 0.4
F6 -0.3 -0.5 -0.7
F7 -0.4 -0.6 0.1
F8 -0.7 0.2 -0.5
C9 1.3 17.6 -3.9
C10 -45.6 352.3 -43.2
C11 -7.2 14.4 -1.3
H12 3.1 0.3 -1.0
H13 0.3 -0.4 -0.3
H14 0.2 0.7 0.4
H15 -0.3 0.3 0.4
H16 1.3 0.2 -0.4
H17 2.0 -1.5 -2.8
H18 -2.6 15.9 -7.6
H19 52.5 -392.0 59.4
H20 -2.0 -1.2 -2.3
H21 2.2 -3.1 0.0

# CO[P@@](C)(=O)OCC=O

Positions:
C1 0.252 0.477 -2.699
O2 1.115 0.119 -1.612
P3 0.603 0.371 -0.139
C4 2.034 -0.086 0.803
O5 0.008 1.683 0.120
O6 -0.465 -0.810 0.058
C7 -1.676 -0.535 0.728
C8 -1.531 -0.505 2.226
O9 -0.485 -0.612 2.811
H10 0.826 0.337 -3.607
H11 -0.621 -0.173 -2.711
H12 -0.089 1.619 -2.595
H13 2.364 -1.082 0.517
H14 1.768 -0.076 1.855
H15 2.825 0.634 0.608
H16 -2.091 0.427 0.417
H17 -2.384 -1.320 0.462
H18 -2.484 -0.366 2.768

Forces:
C1 -62.3 221.8 29.7
O2 -7.0 6.2 -10.2
P3 -3.4 2.1 3.0
C4 -1.6 -2.2 -1.5
O5 1.5 -0.5 1.0
O6 1.9 -0.1 -1.2
C7 1.1 -0.2 3.9
C8 -6.1 0.2 -4.2
O9 4.5 -0.1 1.5
H10 0.4 8.5 -1.0
H11 -2.0 8.7 2.4
H12 72.0 -246.7 -23.4
H13 0.2 0.4 0.2
H14 -0.7 0.1 1.7
H15 1.7 1.3 -0.8
H16 -0.4 1.6 -0.5
H17 -0.9 -1.4 -0.7
H18 0.9 0.1 0.2

# N#CC[C@@H]1CCC=C1CF

Positions:
N1 2.256 0.828 -2.058
C2 1.258 1.186 -1.596
C3 -0.011 1.594 -0.990
C4 -0.398 0.695 0.189
C5 0.605 0.719 1.356
C6 0.562 -0.694 1.964
C7 0.028 -1.527 0.833
C8 -0.483 -0.776 -0.145
C9 -1.094 -1.265 -1.407
F10 -2.360 -0.697 -1.564
H11 -0.783 1.564 -1.759
H12 0.082 2.629 -0.659
H13 -1.384 1.036 0.519
H14 1.603 0.902 0.955
H15 0.386 1.503 2.078
H16 -0.116 -0.747 2.819
H17 1.539 -1.026 2.311
H18 0.027 -2.608 0.836
H19 -1.208 -2.347 -1.402
H20 -0.332 -0.882 -2.541

Forces:
N1 2.4 0.8 -0.3
C2 -3.6 0.8 1.7
C3 2.2 0.7 -1.1
C4 -0.5 4.1 1.6
C5 0.2 0.1 -2.6
C6 -3.9 1.6 -0.2
C7 0.3 -5.4 -4.5
C8 5.7 12.7 -35.0
C9 161.7 109.7 -264.1
F10 43.5 -11.7 -7.6
H11 0.9 -0.8 0.1
H12 -0.1 -1.6 0.4
H13 0.1 -0.1 0.6
H14 -0.5 -0.7 0.3
H15 -0.2 0.3 0.5
H16 0.2 0.1 0.9
H17 0.5 -1.5 -0.4
H18 1.2 -0.6 -0.1
H19 11.9 8.7 -27.0
H20 -222.2 -117.2 336.3

# O=C[C@@H]1CCOC1=O

Positions:
O1 -0.682 1.628 1.605
C2 -1.224 0.658 1.141
C3 -0.470 -0.495 0.504
C4 1.027 -0.279 0.408
C5 1.167 0.365 -0.969
O6 0.061 -0.129 -1.751
C7 -0.920 -0.590 -0.951
O8 -1.975 -0.979 -1.357
H9 -2.320 0.553 1.138
H10 -0.755 -1.337 0.968
H11 1.549 -1.233 0.439
H12 1.403 0.367 1.197
H13 2.078 0.093 -1.492
H14 1.085 1.450 -0.918

Forces:
O1 -1.7 0.6 0.2
C2 4.4 8.4 -3.0
C3 92.3 282.5 -158.0
C4 0.0 5.1 -3.2
C5 4.5 -0.7 -1.0
O6 1.9 0.0 -1.9
C7 0.9 6.8 -2.2
O8 0.2 -1.0 1.6
H9 -1.5 -0.4 1.2
H10 -98.4 -301.2 165.1
H11 -0.4 -0.6 0.2
H12 0.4 -0.3 -0.3
H13 -2.0 0.5 0.9
H14 -0.9 0.3 0.4